## Bond dissociation enthalpies of Fc1nc(Br)co1 (calculated, isolated molecules, 298.15 K, ±1.8 kJ/mol)

| bond | radicals formed | bond dissociation enthalpy (kJ/mol) |
| --- | --- | --- |
| C-F | [F] + Brc1co[c]n1 | 549 |
| C-H | Fc1nc(Br)[c]o1 + [H] | 519 |
| C-Br | Fc1n[c]co1 + [Br] | 356 |